**Calculated bond lengths and angles (isolated molecules, atoms numbered as in the SMILES, hydrogens last)**

**O=CC[C@@H](S)C[SiH3]**

| bond | length (Å) |
| --- | --- |
| O1=C2 | 1.208 |
| C2-C3 | 1.502 |
| C3-C4 | 1.520 |
| C4-S5 | 1.825 |
| C4-C6 | 1.529 |
| C6-Si7 | 1.876 |

| angle | value (degrees) |
| --- | --- |
| O1-C2-C3 | 124.5 |
| C2-C3-C4 | 114.8 |
| C3-C4-S5 | 111.6 |
| C3-C4-C6 | 111.7 |
| S5-C4-C6 | 106.9 |
| C4-C6-Si7 | 115.2 |

**CC(C)(C)[C@@H]1C(=O)OC[C@H]1CCO**

| bond | length (Å) |
| --- | --- |
| C1-C2 | 1.529 |
| C2-C3 | 1.529 |
| C2-C4 | 1.528 |
| C2-C5 | 1.550 |
| C5-C6 | 1.522 |
| C6=O7 | 1.198 |
| C6-O8 | 1.354 |
| O8-C9 | 1.434 |
| C9-C10 | 1.531 |
| C10-C11 | 1.528 |
| C11-C12 | 1.513 |
| C12-O13 | 1.423 |
| C10-C5 | 1.534 |

| angle | value (degrees) |
| --- | --- |
| C1-C2-C3 | 108.2 |
| C1-C2-C4 | 109.2 |
| C1-C2-C5 | 110.1 |
| C3-C2-C4 | 109.6 |
| C3-C2-C5 | 108.4 |
| C4-C2-C5 | 111.3 |
| C2-C5-C6 | 112.8 |
| C2-C5-C10 | 115.9 |
| C6-C5-C10 | 103.0 |
| C5-C6-O7 | 128.0 |
| C5-C6-O8 | 110.4 |
| O7-C6-O8 | 121.6 |
| C6-O8-C9 | 110.8 |
| O8-C9-C10 | 106.6 |

**C#C[C@@H]1C[C@@H](COC2(C=C)CCCCCC2)C[C@@H]([N+](=O)[O-])C1**

| bond | length (Å) |
| --- | --- |
| C1#C2 | 1.206 |
| C2-C3 | 1.467 |
| C3-C4 | 1.535 |
| C4-C5 | 1.525 |
| C5-C6 | 1.516 |
| C6-O7 | 1.414 |
| O7-C8 | 1.432 |
| C8-C9 | 1.510 |
| C9=C10 | 1.332 |
| C8-C11 | 1.534 |
| C11-C12 | 1.524 |
| C12-C13 | 1.526 |
| C13-C14 | 1.527 |
| C14-C15 | 1.533 |
| C15-C16 | 1.532 |
| C5-C17 | 1.527 |
| C17-C18 | 1.520 |
| C18-N19 | 1.502 |
| N19=O20 | 1.222 |
| N19-O21 | 1.222 |
| C18-C22 | 1.521 |
| C22-C3 | 1.535 |
| C16-C8 | 1.535 |

| angle | value (degrees) |
| --- | --- |
| C1-C2-C3 | 178.5 |
| C2-C3-C4 | 111.1 |
| C2-C3-C22 | 111.0 |
| C4-C3-C22 | 110.1 |
| C3-C4-C5 | 111.7 |
| C4-C5-C6 | 111.3 |
| C4-C5-C17 | 110.5 |
| C6-C5-C17 | 110.0 |
| C5-C6-O7 | 107.8 |
| C6-O7-C8 | 115.3 |
| O7-C8-C9 | 109.1 |
| O7-C8-C11 | 105.4 |
| O7-C8-C16 | 111.4 |
| C9-C8-C11 | 106.2 |

**C#C[C@@H]1C[C@@H](COC2(C=C)CCCCCC2)C[C@H]([N+](=O)[O-])C1**

| bond | length (Å) |
| --- | --- |
| C1#C2 | 1.206 |
| C2-C3 | 1.462 |
| C3-C4 | 1.535 |
| C4-C5 | 1.532 |
| C5-C6 | 1.522 |
| C6-O7 | 1.414 |
| O7-C8 | 1.436 |
| C8-C9 | 1.507 |
| C9=C10 | 1.330 |
| C8-C11 | 1.537 |
| C11-C12 | 1.532 |
| C12-C13 | 1.527 |
| C13-C14 | 1.524 |
| C14-C15 | 1.528 |
| C15-C16 | 1.532 |
| C5-C17 | 1.532 |
| C17-C18 | 1.520 |
| C18-N19 | 1.504 |
| N19=O20 | 1.222 |
| N19-O21 | 1.222 |
| C18-C22 | 1.521 |
| C22-C3 | 1.533 |
| C16-C8 | 1.542 |

| angle | value (degrees) |
| --- | --- |
| C1-C2-C3 | 178.6 |
| C2-C3-C4 | 110.4 |
| C2-C3-C22 | 110.2 |
| C4-C3-C22 | 110.5 |
| C3-C4-C5 | 113.6 |
| C4-C5-C6 | 113.6 |
| C4-C5-C17 | 111.1 |
| C6-C5-C17 | 113.9 |
| C5-C6-O7 | 110.7 |
| C6-O7-C8 | 117.0 |
| O7-C8-C9 | 105.9 |
| O7-C8-C11 | 108.8 |
| O7-C8-C16 | 111.4 |
| C9-C8-C11 | 108.3 |